Proton affinities (calculated, isolated molecules, 298.15 K, machine-learned potential, ±0.02 eV)

C=CCC(=O)CC(C)C

| ion formed | atom | proton affinity (eV) |
| --- | --- | --- |
| C=CCC(=[OH+])CC(C)C | O | 8.869 |

C=CCC(=O)CC1CO1

| ion formed | atom | proton affinity (eV) |
| --- | --- | --- |
| C=CCC(=[OH+])CC1CO1 | O | 9.013 |

C=CCC(=O)CS

| ion formed | atom | proton affinity (eV) |
| --- | --- | --- |
| C=CCC(=[OH+])CS | O | 8.715 |

C=CCCC(=O)F

| ion formed | atom | proton affinity (eV) |
| --- | --- | --- |
| C=CCCC(=[OH+])F | O | 7.975 |